Calculated positions (Å), displacements from the relaxed shape (Å), forces (eV/Å, ±0.009) and work on the way back, half of force times distance (eV), a distorted molecule. Atoms in the order of the SMILES, hydrogens last

# CC(C)(C)/C=C/c1cccc([C@H]2CO2)c1

atom x y z dx dy dz Fx Fy Fz work
C1 0.218 2.075 -2.915 0.015 -0.033 -0.076 0.471 -0.897 3.442 0.112
C2 -0.557 2.333 -1.513 -0.011 0.017 0.007 0.563 -1.958 0.046 0.020
C3 -2.103 2.469 -1.777 -0.064 0.034 0.023 2.166 -3.229 -1.032 0.136
C4 -0.056 3.594 -0.862 -0.008 -0.014 0.002 0.606 -1.041 1.470 -0.006
C5 -0.192 1.151 -0.521 0.025 -0.014 0.085 -1.714 0.788 -1.987 0.111
C6 -1.142 0.325 -0.024 -0.057 0.000 0.008 3.999 -0.599 0.870 0.110
C7 -0.747 -0.819 0.912 -0.019 -0.032 0.051 3.036 3.415 -4.886 0.208
C8 -1.739 -1.273 1.599 -0.033 0.046 -0.107 -0.083 -5.503 6.163 0.455
C9 -1.360 -2.394 2.632 0.042 -0.050 0.039 -5.427 4.160 -2.783 0.272
C10 -0.151 -2.845 2.611 -0.038 0.018 -0.029 2.141 -2.935 2.527 0.104
C11 0.820 -2.355 1.802 -0.046 0.010 0.020 4.009 0.779 -2.838 0.117
C12 2.207 -3.019 1.801 -0.017 -0.053 0.004 -1.792 1.376 0.333 0.021
C13 2.845 -3.425 0.585 -0.025 0.001 0.021 1.346 -2.116 -2.377 0.043
O14 3.283 -2.273 1.263 0.006 -0.062 0.068 -0.208 1.309 -0.703 0.065
C15 0.628 -1.331 0.892 0.071 0.003 -0.012 -2.669 -0.685 1.548 0.105
H16 1.337 1.994 -2.732 0.061 -0.019 -0.066 -1.368 0.058 -0.225 0.035
H17 -0.165 1.141 -3.318 -0.022 -0.064 0.025 0.085 0.189 -0.360 0.011
H18 0.017 2.932 -3.473 -0.024 -0.025 0.031 -0.249 1.108 -1.455 0.033
H19 -2.443 1.480 -2.323 -0.018 -0.055 -0.043 0.300 1.982 1.206 0.083
H20 -2.178 3.276 -2.458 0.043 -0.002 0.010 -0.673 0.911 -0.438 0.018
H21 -2.558 2.601 -0.821 0.046 -0.005 0.063 -0.803 0.232 0.309 0.009
H22 -0.615 3.853 0.054 -0.040 0.058 -0.018 0.335 -0.262 -0.272 0.012
H23 1.021 3.551 -0.660 0.002 0.004 -0.015 -0.235 -0.228 0.310 0.003
H24 -0.147 4.373 -1.518 0.063 -0.085 0.010 -0.473 2.264 -1.745 0.120
H25 0.888 0.997 -0.436 0.043 -0.045 -0.030 -0.420 -0.007 0.451 0.016
H26 -2.154 0.437 -0.240 -0.007 -0.027 -0.046 -1.498 0.297 -0.214 -0.006
H27 -2.706 -0.885 1.695 0.003 0.026 0.019 -1.114 0.613 -0.389 -0.003
H28 -2.173 -2.729 3.257 -0.008 0.004 0.006 0.227 -0.250 0.191 0.001
H29 0.134 -3.638 3.317 0.003 0.018 -0.018 -0.085 0.255 -0.307 -0.005
H30 2.507 -3.431 2.705 0.001 0.024 -0.017 0.132 -1.144 1.516 0.027
H31 3.698 -4.202 0.625 0.102 0.027 0.022 -1.850 0.871 -0.364 0.087
H32 2.252 -3.334 -0.420 -0.087 -0.038 -0.049 1.301 0.071 1.909 0.105
H33 1.398 -1.004 0.214 0.062 -0.045 -0.038 -0.060 0.168 0.081 0.007

Sum of the work: 2.425 eV. Energy above the relaxed shape: 2.501 eV